Torsional profiles, calculated (gas phase, the rest relaxed at each angle, atoms numbered as in the SMILES, hydrogens last, ±0.1 kcal/mol):

O=C1C[C@@H]([C@@H]2CO2)CO1

C3-C4-C5-C6 angle (degrees): torsional energy (kcal/mol)
0: 2.2
30: 1.5
60: 2.4
90: 3.6
120: 0.8
150: 0.4
180: 2.4
210: 2.5
240: 0.5
270: 0.2
300: 2.3
330: 3.4

c1cc([C@@H]2CCN=N2)ccn1

C2-C3-C4-C5 angle (degrees): torsional energy (kcal/mol)
0: 1.0
30: 1.2
60: 0.2
90: 0.0
120: 0.3
150: 0.2
180: 1.0
210: 1.1
240: 0.2
270: 0.0
300: 0.2
330: 0.3

CS(=O)(=O)C=O

C1-S2-C5-O6 angle (degrees): torsional energy (kcal/mol)
0: 0.0
30: 0.9
60: 2.8
90: 3.9
120: 4.1
150: 4.7
180: 5.2
210: 4.7
240: 4.1
270: 3.9
300: 2.8
330: 0.9

CC(=O)c1cc(Cl)n[nH]1

C1-C2-C4-C5 angle (degrees): torsional energy (kcal/mol)
0: 0.0
30: 1.5
60: 5.6
90: 9.8
120: 7.7
150: 4.6
180: 3.4
210: 4.6
240: 7.7
270: 9.8
300: 5.6
330: 1.5

C[S@@](=O)c1ccc(O)[nH]1

C1-S2-C4-C5 angle (degrees): torsional energy (kcal/mol)
0: 2.4
30: 1.7
60: 0.7
90: 0.0
120: 0.6
150: 2.4
180: 4.9
210: 5.4
240: 4.0
270: 3.5
300: 3.1
330: 2.7